**Geometry, calculated (gas phase, Å, at the energy minimum)**

16
C5H7NO3
H -0.29 1.67 0.27
C 0.10 -1.10 0.60
H -1.16 -0.35 -1.86
H 0.28 1.60 -1.41
C 0.94 -0.02 -0.11
H -1.84 -1.82 -0.01
O 0.55 -1.95 1.32
H -1.84 -0.46 1.12
O 1.57 1.16 1.78
C -0.07 1.01 -0.57
H -2.21 0.75 -0.97
H 1.49 -0.48 -0.93
N 1.97 0.50 0.83
C -1.35 -0.88 0.23
C -1.30 0.15 -0.90
O 3.14 0.22 0.60

Structure: O=C1CCC[C@H]1[N+](=O)[O-]